# Calculated vibrations (gas phase, harmonic)

## O[C@@H](c1cnccn1)[C@@]12CCSC[C@@H]1CCCCNC2, C15H23N3OS

Harmonic vibrations (cm^-1): 46, 58, 82, 93, 114, 126, 148, 187, 206, 221, 241, 259, 274, 291, 329, 336, 355, 383, 404, 420, 424, 447, 469, 492, 500, 508, 560, 578, 622, 647, 672, 691, 717, 725, 759, 772, 789, 811, 833, 845, 869, 894, 899, 940, 942, 957, 964, 967, 988, 1020, 1031, 1038, 1044, 1056, 1078, 1088, 1097, 1109, 1129, 1140, 1165, 1178, 1185, 1204, 1212, 1214, 1231, 1248, 1252, 1262, 1289, 1292, 1298, 1308, 1317, 1328, 1336, 1342, 1357, 1372, 1379, 1388, 1390, 1400, 1414, 1419, 1426, 1463, 1475, 1482, 1483, 1489, 1489, 1495, 1499, 1505, 1510, 1524, 1582, 1629, 2967, 2995, 3019, 3034, 3040, 3041, 3052, 3056, 3058, 3061, 3064, 3072, 3074, 3080, 3091, 3093, 3098, 3110, 3176, 3180, 3198, 3579, 3700
Zero-point energy: 983.1 kJ/mol
Entropy at 298.15 K (vibrations below 60 cm^-1 counted as 60): 554.8 J/(mol K)
Rotational constants (GHz): 0.447, 0.284, 0.229

## O[C@@H](c1cnccn1)[C@]12CCSC[C@@H]1CCCCNC2, C15H23N3OS

Harmonic vibrations (cm^-1): 32, 62, 68, 84, 103, 147, 174, 199, 218, 234, 240, 249, 266, 286, 302, 314, 350, 372, 406, 413, 424, 454, 459, 476, 492, 528, 550, 601, 620, 689, 695, 707, 752, 772, 789, 804, 821, 836, 857, 870, 875, 887, 911, 935, 944, 968, 974, 983, 992, 1021, 1034, 1041, 1057, 1075, 1085, 1099, 1106, 1116, 1129, 1149, 1161, 1170, 1177, 1188, 1197, 1205, 1241, 1246, 1261, 1274, 1286, 1290, 1300, 1306, 1323, 1329, 1345, 1354, 1374, 1376, 1383, 1384, 1394, 1402, 1412, 1424, 1433, 1474, 1481, 1483, 1484, 1488, 1495, 1501, 1504, 1504, 1509, 1517, 1579, 1621, 2975, 2990, 3010, 3020, 3023, 3030, 3033, 3054, 3058, 3066, 3069, 3071, 3078, 3083, 3087, 3103, 3118, 3122, 3175, 3193, 3208, 3527, 3544
Zero-point energy: 984.6 kJ/mol
Entropy at 298.15 K (vibrations below 60 cm^-1 counted as 60): 555.5 J/(mol K)
Rotational constants (GHz): 0.402, 0.296, 0.195

## O[C@@H](c1cnccn1)[C@@H]1CCCN1, C9H13N3O

Harmonic vibrations (cm^-1): 33, 45, 59, 110, 197, 223, 264, 289, 314, 408, 440, 487, 561, 598, 621, 675, 680, 710, 770, 796, 850, 877, 889, 905, 923, 944, 971, 990, 996, 1014, 1034, 1074, 1080, 1105, 1113, 1150, 1184, 1190, 1193, 1227, 1261, 1270, 1274, 1297, 1310, 1325, 1336, 1349, 1387, 1392, 1430, 1441, 1446, 1492, 1504, 1507, 1530, 1579, 1623, 2983, 3046, 3061, 3066, 3071, 3097, 3116, 3129, 3174, 3192, 3216, 3546, 3659
Zero-point energy: 580.8 kJ/mol
Entropy at 298.15 K (vibrations below 60 cm^-1 counted as 60): 439.9 J/(mol K)
Rotational constants (GHz): 1.965, 0.458, 0.445

## O[C@@H](c1cnccn1)[C@H]1CCCN1, C9H13N3O

Harmonic vibrations (cm^-1): 41, 50, 61, 104, 204, 224, 254, 296, 311, 409, 435, 494, 546, 586, 618, 650, 672, 709, 773, 799, 842, 869, 890, 908, 925, 944, 972, 990, 998, 1010, 1035, 1072, 1080, 1107, 1131, 1152, 1185, 1192, 1211, 1229, 1252, 1265, 1275, 1291, 1317, 1330, 1343, 1346, 1363, 1398, 1426, 1446, 1460, 1492, 1506, 1512, 1529, 1582, 1626, 2980, 2990, 3036, 3066, 3073, 3097, 3115, 3129, 3175, 3193, 3218, 3542, 3706
Zero-point energy: 580.5 kJ/mol
Entropy at 298.15 K (vibrations below 60 cm^-1 counted as 60): 440.5 J/(mol K)
Rotational constants (GHz): 1.932, 0.463, 0.454

## O[C@@H](c1cnccn1)n1cnc(/N=C/c2ccccn2)c1, C14H12N6O

Harmonic vibrations (cm^-1): 14, 22, 26, 47, 61, 70, 110, 146, 178, 193, 224, 255, 313, 343, 369, 399, 412, 414, 439, 500, 514, 532, 535, 608, 627, 636, 654, 698, 714, 752, 760, 764, 785, 796, 819, 839, 861, 885, 895, 917, 963, 984, 997, 998, 1009, 1010, 1018, 1040, 1052, 1063, 1077, 1111, 1130, 1161, 1172, 1188, 1202, 1246, 1254, 1256, 1286, 1291, 1307, 1315, 1327, 1337, 1360, 1410, 1430, 1448, 1470, 1479, 1504, 1510, 1541, 1589, 1593, 1615, 1629, 1635, 1662, 3037, 3119, 3174, 3179, 3190, 3191, 3206, 3210, 3220, 3244, 3280, 3673
Zero-point energy: 661.0 kJ/mol
Entropy at 298.15 K (vibrations below 60 cm^-1 counted as 60): 560.2 J/(mol K)
Rotational constants (GHz): 0.743, 0.115, 0.108